Computed geometry (isolated molecules, Å, at the energy minimum)

C/N=C(\CCOC)C(=O)O, C6H11NO3

Rotational constants (GHz): 1.689, 0.936, 0.738

21
C/N=C(\CCOC)C(=O)O
C -1.5373 -2.3440 0.6238
C 0.1912 -1.3470 -0.5841
O 2.9871 0.0047 0.5145
C 2.1573 0.8378 0.7699
H -1.6433 -3.1462 -0.1123
H 1.4617 2.2494 1.7231
C -1.1712 2.1311 -0.2929
H -1.7755 1.2258 -0.2585
C 0.8723 0.9784 -0.0207
H 0.9106 -1.7281 0.1481
H 1.6094 -0.1626 -1.6393
C 0.6600 -0.0085 -1.1283
H 0.1170 -2.0752 -1.3990
N 0.1064 1.9160 0.3698
H -1.6944 2.9380 0.2096
H -0.0715 0.3689 -1.8401
H -2.5080 -2.1267 1.0590
H -0.8539 -2.6765 1.4098
H -1.0216 2.4125 -1.3363
O 2.2757 1.7105 1.7660
O -1.0719 -1.1583 0.0177

C=CC/C=C/C(=O)OCc1cccs1, C11H12O2S

Rotational constants (GHz): 1.267, 0.239, 0.229

26
C=CC/C=C/C(=O)OCc1cccs1
C 3.4975 -2.2381 -2.3834
S -1.7005 -0.2859 3.7662
H 2.9450 0.2959 -2.7514
C 0.2455 -0.4982 -1.2871
C 2.3540 -1.7501 -2.8593
O -1.3156 1.2277 -0.7311
H -3.0718 -1.1522 1.3855
C -2.5196 -0.2637 1.0928
C -1.8133 1.8496 2.3720
H 0.5193 -1.5091 -1.0215
H -1.9555 2.5187 1.5373
H -0.9116 1.1856 5.5393
H 4.2998 -1.5827 -2.0706
C -1.2350 1.1790 4.5124
H 1.5678 -2.4342 -3.1597
C 0.8957 0.2029 -2.2176
C 2.0622 -0.2916 -3.0177
H -1.0998 3.2517 3.9302
H 3.6622 -3.3021 -2.2973
O -1.4172 -0.7680 0.3114
C -1.3442 2.2378 3.6548
C -2.0536 0.5052 2.2809
H 1.8633 -0.0690 -4.0705
H 0.5576 1.2152 -2.4098
C -0.8916 0.1091 -0.5673
H -3.1406 0.3665 0.4614

C[C@](CC(N)=O)(CS(N)(=O)=O)c1ncc(OC(F)(F)F)[nH]1, C9H13F3N4O4S

Rotational constants (GHz): 0.649, 0.136, 0.124

34
C[C@](CC(N)=O)(CS(N)(=O)=O)c1ncc(OC(F)(F)F)[nH]1
C 1.0108 0.7663 -1.1702
N 1.9562 -3.8539 -0.6143
H 0.0342 1.9052 1.0200
H 1.5146 -4.7065 -0.9263
C -1.8095 1.3187 1.9561
H -3.4336 -0.1247 2.2851
H 3.8922 0.6737 0.5362
H -1.4616 0.4622 -2.2488
C -2.5499 0.1921 1.7620
C -0.9546 -0.4775 -2.0328
O 0.6227 -3.0329 -2.5501
C -2.7909 3.3058 2.5933
C 0.5474 -1.6311 -0.3318
N 3.1922 0.4558 -0.1500
N -0.7909 1.3025 1.0455
H 0.4894 1.6880 -1.4275
N -1.9937 -0.5332 0.7352
H 1.2149 -1.4866 0.5186
O 1.8150 2.0036 0.7308
O -1.8950 2.3291 2.8817
H 3.3326 -0.2881 -0.8151
S 1.4866 -2.5665 -1.5162
C -0.9429 0.1541 0.3366
F -2.5543 3.8701 1.4120
C 2.0313 1.1303 -0.1062
H -1.7091 -1.2335 -1.8309
H 2.9614 -3.9247 -0.5623
H -0.3779 -0.7786 -2.9042
O 2.6803 -1.8341 -1.8451
F -2.6893 4.2237 3.5330
C -0.0537 -0.2901 -0.8037
F -4.0395 2.8503 2.5743
H 1.5304 0.4184 -2.0614
H -0.2658 -2.2880 -0.0234

CC(C)c1ncc(Cc2ccccc2)cn1, C14H16N2

Rotational constants (GHz): 1.289, 0.240, 0.232

32
CC(C)c1ncc(Cc2ccccc2)cn1
H 1.5159 0.1883 -0.6695
C 0.0438 -4.1281 -0.5135
H -1.3079 5.3437 -0.6936
N -1.3323 1.5436 1.4448
H 0.7767 -1.5737 2.6239
C 1.2065 -1.2472 1.6748
C 2.4010 -2.7835 0.0656
H 2.2336 -0.9421 1.8832
H -0.3005 4.7038 0.6088
H -1.6178 2.7129 -2.3087
N 0.0435 1.6121 -0.4923
H 0.0264 4.2435 -1.0657
C 1.2223 -2.3964 0.6969
C 1.2279 -4.5082 -1.1401
H -0.8770 -4.6488 -0.7354
C -0.6370 0.4865 1.8753
C 2.4063 -3.8337 -0.8492
C -1.7070 3.2717 -0.2265
H 1.2295 -5.3234 -1.8493
H 3.3299 -4.1224 -1.3308
H -2.9240 3.8403 -1.9175
H 3.3222 -2.2618 0.2922
C 0.0423 -3.0787 0.3955
H -0.8826 -2.7814 0.8742
C 0.7135 0.5584 -0.0401
C 0.4226 -0.0638 1.1725
H -2.4716 3.4883 0.5191
H -0.9449 0.0645 2.8261
H -3.0688 2.1344 -1.4826
C -2.3726 2.9686 -1.5661
C -0.9572 2.0671 0.2766
C -0.7629 4.4655 -0.3488

COC(=O)c1coc(Cc2ccccc2)n1, C12H11NO3

Rotational constants (GHz): 1.315, 0.237, 0.222

27
COC(=O)c1coc(Cc2ccccc2)n1
C 3.9834 0.8544 -1.5331
H -5.6034 -0.9280 0.1863
O -3.4696 0.7418 2.6670
C 3.3919 -0.0764 -0.6836
C -1.5675 -0.1495 1.5959
C 3.2409 1.4348 -2.5534
C -5.1533 -0.3817 1.0065
H 3.6972 2.1607 -3.2113
C 1.4061 -1.4418 0.0724
H 0.9921 -2.2705 -0.4993
H -5.4892 -0.7738 1.9627
H -5.3997 0.6750 0.9490
H 1.3226 1.5308 -3.5143
C -0.5943 0.4165 2.3463
H -0.5948 1.0885 3.1825
H 2.1442 -1.8405 0.7676
H 5.0204 1.1258 -1.3947
C 2.0577 -0.4342 -0.8481
C 1.9047 1.0818 -2.7220
O 0.6018 -0.0165 1.8748
H 3.9710 -0.5255 0.1128
C 1.3160 0.1536 -1.8733
C -3.0113 0.0622 1.7797
H 0.2742 -0.1144 -1.9966
O -3.7413 -0.5706 0.8608
C 0.2837 -0.8429 0.8388
N -0.9837 -0.9594 0.6267

NC(=O)CN(C=O)CCc1ccccc1, C11H14N2O2

Rotational constants (GHz): 0.875, 0.465, 0.435

29
NC(=O)CN(C=O)CCc1ccccc1
H 0.8898 -1.1742 -2.0675
H 0.0075 -0.0254 -3.0684
H 3.5607 -1.5742 1.6632
C -1.0782 -1.8491 -0.6706
H -2.8127 -0.5823 0.8457
C 0.7726 1.0511 1.1796
C 2.7757 -0.8426 1.5324
C 0.2351 -0.3031 -2.0376
C 2.3884 -0.4634 0.2533
C 1.3804 0.4840 0.0615
H 2.8825 -0.9012 -0.6060
H 2.4538 -0.5723 3.6389
H -2.0693 0.7765 -2.3618
C 0.9417 0.8543 -1.3296
H -3.0494 -0.4949 -1.5847
N -0.9992 -0.7124 -1.3914
H -0.0022 1.7942 1.0406
C -2.3293 1.0555 -0.2708
H 1.8073 1.1295 -1.9362
C -2.1719 0.1432 -1.4852
H 0.6785 1.1222 3.3209
H -2.7885 0.9458 1.6955
H -0.1536 -2.4391 -0.6919
O -2.0718 -2.2084 -0.0545
N -2.7770 0.4274 0.8356
C 2.1559 -0.2774 2.6429
C 1.1582 0.6723 2.4627
O -2.0634 2.2449 -0.3228
H 0.2785 1.7191 -1.2939